**Conformers (computed, gas phase, atoms numbered as in the SMILES, hydrogens last, ±0.004 eV)**

C/N=C(/CC(F)F)[N+](=O)[O-]:

conformer,shape,energy above the lowest (eV)
1,N2-C3-C4-C5 -101°; C3-C4-C5-F6 -180°; N2-C3-N8-O9 55°,0.000
2,N2-C3-C4-C5 -99°; C3-C4-C5-F6 58°; N2-C3-N8-O9 -52°,0.003
3,N2-C3-C4-C5 -124°; C3-C4-C5-F6 60°; N2-C3-N8-O9 46°,0.008

C/N=C(\CC(F)F)[N+](=O)[O-]:

conformer,shape,energy above the lowest (eV)
1,N2-C3-C4-C5 -91°; C3-C4-C5-F6 176°; N2-C3-N8-O9 155°,0.000
2,N2-C3-C4-C5 -97°; C3-C4-C5-F6 175°; N2-C3-N8-O9 -20°,0.020
3,N2-C3-C4-C5 -97°; C3-C4-C5-F6 64°; N2-C3-N8-O9 -147°,0.100
4,N2-C3-C4-C5 -86°; C3-C4-C5-F6 -61°; N2-C3-N8-O9 -145°,0.113

C/N=C(/CC(F)F)c1ccncc1:

conformer,shape,energy above the lowest (eV)
1,N2-C3-C4-C5 -61°; C3-C4-C5-F6 -67°; N2-C3-C8-C9 -59°,0.000
2,N2-C3-C4-C5 -73°; C3-C4-C5-F6 -180°; N2-C3-C8-C9 -114°,0.025
3,N2-C3-C4-C5 -121°; C3-C4-C5-F6 60°; N2-C3-C8-C9 -113°,0.028
4,N2-C3-C4-C5 -118°; C3-C4-C5-F6 -71°; N2-C3-C8-C9 -112°,0.065

C/N=C(/CC(N)=O)C(F)(F)F:

conformer,shape,energy above the lowest (eV)
1,N2-C3-C4-C5 -91°; C3-C4-C5-N6 43°; C4-C5-N6-H17 171°; N2-C3-C8-F9 -69°,0.000
2,N2-C3-C4-C5 74°; C3-C4-C5-N6 -57°; C4-C5-N6-H17 12°; N2-C3-C8-F9 -54°; hydrogen bond N6-H···N2 2.27 Å,0.005
3,N2-C3-C4-C5 -113°; C3-C4-C5-N6 -167°; C4-C5-N6-H17 -177°; N2-C3-C8-F9 -61°,0.010
4,N2-C3-C4-C5 110°; C3-C4-C5-N6 172°; C4-C5-N6-H17 174°; N2-C3-C8-F9 -56°,0.010